## Enthalpies of homolysis of O=CC1CCCCC1c1ccccc1 (calculated, gas phase, 298.15 K, ±0.6 kcal/mol)

| bond | radicals formed | enthalpy of homolysis (kcal/mol) |
| --- | --- | --- |
| C-C | [CH]=O + [CH]1CCCCC1c1ccccc1 | 82.4 |
| C-C | O=CC1[CH]CCCC1 + [c]1ccccc1 | 101.9 |
| C-H | O=[C]C1CCCCC1c1ccccc1 + [H] | 89.0 |
| C-H | O=C[C]1CCCCC1c1ccccc1 + [H] | 88.4 |
| C-H | O=CC1[CH]CCCC1c1ccccc1 + [H] | 99.2 |
| C-H | O=CC1C[CH]CCC1c1ccccc1 + [H] | 99.1 |
| C-H | O=CC1CC[CH]CC1c1ccccc1 + [H] | 99.2 |
| C-H | O=CC1CCC[CH]C1c1ccccc1 + [H] | 99.1 |
| C-H | O=CC1CCCC[C]1c1ccccc1 + [H] | 88.6 |
| C-H | O=CC1CCCCC1c1[c]cccc1 + [H] | 111.8 |
| C-H | O=CC1CCCCC1c1c[c]ccc1 + [H] | 112.5 |
| C-H | O=CC1CCCCC1c1cc[c]cc1 + [H] | 113.0 |